**Isomers, calculated (isolated molecules, 298.15 K, from a machine-learned potential, ±0.011 eV)**

C17H16O

isomer	ΔH relative to the lowest isomer listed (eV)
COc1ccc(/C=C/C=C/c2ccccc2)cc1	0.000
COc1ccc(/C=C/C=C\c2ccccc2)cc1	0.095
COc1ccc(/C=C\C=C\c2ccccc2)cc1	0.100
COc1ccc(/C=C\C=C/c2ccccc2)cc1	0.188

C5H7NO5

isomer	ΔH relative to the lowest isomer listed (eV)
O=C(O)CC(=O)O/N=C/CO	0.000
O=C(O)CC(=O)O/N=C\CO	0.026